Calculated isomers (isolated molecules, 298.15 K)

C11H14F2O4 (±1.1 kJ/mol):

| isomer | enthalpy above the lowest of these (kJ/mol) |
| --- | --- |
| C#C[C@]1(C(=O)OCC)CCCO[C@]1(O)C(F)F | 0 |
| C#C[C@]1(C(=O)OCC)CCCO[C@@]1(O)C(F)F | 9 |

C9H13FO2 (±2 kJ/mol):

| isomer | enthalpy above the lowest of these (kJ/mol) |
| --- | --- |
| O=C(/C=C/C1CCC1)OCCF | 0 |
| O=C(/C=C/[C@H](O)CF)C1CCC1 | 37 |
| C=CO[C@H](/C=C/CF)CC(C)=O | 46 |
| C=C[C@H](CF)OC/C=C/[C@@H]1CO1 | 186 |

C13H13NO2 (±1.1 kJ/mol):

| isomer | enthalpy above the lowest of these (kJ/mol) |
| --- | --- |
| C=C(/C=C/C1CC1)c1ccc([N+](=O)[O-])cc1 | 0 |
| C=C(/C=C\C1CC1)c1ccc([N+](=O)[O-])cc1 | 9 |

C6H15OP (±1.5 kJ/mol):

| isomer | enthalpy above the lowest of these (kJ/mol) |
| --- | --- |
| CC(C)(C)[P@H]CCO | 0 |
| CC(C)(C)C[P@H]CO | 4 |
| COCC[P@H]C(C)C | 46 |

C9H11F3O4 (±1.1 kJ/mol):

| isomer | enthalpy above the lowest of these (kJ/mol) |
| --- | --- |
| COC(=O)[C@H]1C[C@@H](C=O)C[C@@H]1OC(F)(F)F | 0 |
| COC(=O)[C@H]1C[C@H](C=O)C[C@H]1OC(F)(F)F | 3 |
| COC(=O)[C@H]1C[C@H](C=O)C[C@@H]1OC(F)(F)F | 6 |
| COC(=O)[C@H]1C[C@@H](C=O)C[C@H]1OC(F)(F)F | 6 |

C15H34N8O (±1.4 kJ/mol):

| isomer | enthalpy above the lowest of these (kJ/mol) |
| --- | --- |
| CO[C@H](C)[C@]1(NN)CNC[C@H](N)[C@H]1/N=N/[C@@H]1CCNC[C@@H]1N(C)C | 0 |
| CO[C@H](C)[C@]1(NN)CNC[C@@H](N)[C@@H]1/N=N/[C@H]1CCNC[C@H]1N(C)C | 4 |
| CO[C@H](C)[C@]1(NN)CNC[C@H](N)[C@H]1/N=N/[C@@H]1CCNC[C@H]1N(C)C | 18 |